**Geometry and vibrations of C1CC([C@@H]2N[C@H]2[C@H]2CO2)C1, C8H13NO, computed (isolated molecules, Å, at the energy minimum)**

Vibrational wavenumbers, cm⁻¹: 76, 80, 96, 164, 174, 217, 307, 342, 466, 561, 625, 653, 752, 775, 793, 848, 892, 907, 910, 940, 942, 960, 986, 1020, 1050, 1087, 1100, 1111, 1132, 1152, 1164, 1173, 1187, 1204, 1234, 1260, 1263, 1265, 1271, 1278, 1290, 1302, 1354, 1387, 1438, 1481, 1490, 1498, 1517, 1533, 3050, 3062, 3062, 3068, 3114, 3116, 3122, 3132, 3134, 3135, 3144, 3215, 3481
Zero-point energy: 126.6 kcal/mol
Entropy at 298.15 K (vibrations below 60 cm^-1 counted as 60): 401.4 J/(mol K)
Rotational constants (GHz): 4.594, 0.634, 0.615

23
C1CC([C@@H]2N[C@H]2[C@H]2CO2)C1 C8H13NO
H -0.783 -2.072 0.272
H 1.339 -3.644 -0.453
H -1.941 1.745 2.060
C -1.110 3.436 0.940
H 0.776 -1.186 -2.195
H -1.584 4.181 1.564
H 0.391 0.711 1.587
H -1.636 0.096 -0.659
H 1.439 -1.948 1.387
N 0.292 1.089 -0.527
C -0.306 0.996 0.808
H 2.565 -2.640 -1.247
H -0.257 -2.633 -2.099
C 1.346 -1.608 0.358
C 0.419 -1.985 -1.546
C 1.587 -2.633 -0.772
H -0.221 1.797 -1.045
C -0.076 -1.390 -0.206
O -2.016 2.651 0.150
C -1.313 2.015 1.218
C -0.648 -0.006 -0.222
H 1.947 -0.712 0.206
H -0.209 3.741 0.422